Molecules in contact (computed, gas phase, best geometry found, against the relaxed molecules far apart, ±0.4 kJ/mol)

pair: energy gained on contact (kJ/mol)
C=NCC(=O)O with CN(C)C: 52.6
C[Si](C)(C)CBr with c1cnc[nH]1: 24.0
NC/C(O)=N/O with CC=O: 36.9
COCN with c1ccccc1: 5.4
N#CCP with OC=O: 39.1
C/C(Br)=N/O with COC=O: 24.6